Isomers, computed (gas phase, 298.15 K):

C14H23ClN2O2S (±1.3 kJ/mol)

isomer	relative enthalpy (kJ/mol)
O=C(C1CC1)N(CO)[C@@H]1CC[C@@H]2CCS[C@H](Cl)[C@@H]2CN1	0.0
O=C(C1CC1)N(CO)[C@@H]1CC[C@@H]2CCS[C@@H](Cl)[C@@H]2CN1	0.4
O=C(C1CC1)N(CO)[C@@H]1CC[C@@H]2CCS[C@@H](Cl)[C@H]2CN1	0.9
O=C(C1CC1)N(CO)[C@@H]1CC[C@@H]2CCS[C@H](Cl)[C@H]2CN1	6.6

C11H14N2O4S (±1.2 kJ/mol)

isomer	relative enthalpy (kJ/mol)
CN(/C=C/S(C)(=O)=O)Cc1ccc([N+](=O)[O-])cc1	0.0
CN(/C=C\S(C)(=O)=O)Cc1ccc([N+](=O)[O-])cc1	22.9

C14H21N3O2S2 (±4 kJ/mol)

isomer	relative enthalpy (kJ/mol)
O=S(=O)(NCc1ccccc1)[C@@H]1C[C@H]2CCN[C@@H]2SCN1	0.0
Nc1nc(S(=O)(=O)N[C@@H]2[C@@H]3CC[C@@H]3C[C@@H]3CCC[C@H]32)cs1	0.6
NNc1cccc(S(=O)(=O)N[C@@H]2C[C@@H]3CCSC[C@H]3C2)c1	29.1
S[C@@H]1CCC[C@@H](OC2(/C=C/c3nnsn3)CCOCC2)C1	99.1
C[C@@H](Sc1cccc(/C=N/O)c1)[C@@]1(N(C)CN)OCCS1	161.9
C#CC[C@@]1([C@@H](O)c2nnsn2)C[C@H](SC)CC[C@H]1CCO	191.3

C2H9BO3Si (±1.4 kJ/mol)

isomer	relative enthalpy (kJ/mol)
OB(O)[C@@H](O)C[SiH3]	0.0
OB(O)C[C@@H](O)[SiH3]	7.1
COC[SiH2]B(O)O	77.0

C8H15NO2 (±0.9 kJ/mol)

isomer	relative enthalpy (kJ/mol)
C1CO[C@@H]2CCNCO[C@@H]2C1	0.0
C1CO[C@@H]2CCNCO[C@H]2C1	12.5

C8H12OSi (±1.9 kJ/mol)

isomer	relative enthalpy (kJ/mol)
CO[SiH2]Cc1ccccc1	0.0
OCC[SiH2]c1ccccc1	100.8
OC[SiH2]Cc1ccccc1	106.6
C[SiH2]COc1ccccc1	121.4
COc1ccc(C[SiH3])cc1	143.9
CO[C@@H]([SiH3])c1ccccc1	173.3
c1coc(C[SiH2]C2CC2)c1	220.7
[SiH3]c1ccc(C2CCC2)o1	234.4